Enthalpies of isomers (computed, isolated molecules, 298.15 K)

C8H16BrN3 (±0.01 eV)

isomer,ΔH relative to the lowest isomer listed (eV)
C[C@]12[C@@H](Br)CN[C@@H]1CCN2CN,0.623
C[C@]12[C@@H](CCN1CN)NC[C@H]2Br,0.618
C[C@]12[C@@H](Br)CN[C@H]1CCN2CN,0.052
C[C@]12[C@H](Br)CN[C@H]1CCN2CN,0.000

C7H7N5O2 (±0.03 eV)

isomer,ΔH relative to the lowest isomer listed (eV)
CC(=O)NC#CN(O)c1ccnnn1,4.676
CO/N=C/c1cnc(NO)c(C#N)n1,3.483
N#CNc1ccc(C(=O)O)nc1NN,0.074
NC(=O)/C=C/c1nncnc1C(N)=O,0.024
O=C(CO)Nc1nccc2n[nH]nc12,0.000

C17H23NO3S (±0.014 eV)

isomer,ΔH relative to the lowest isomer listed (eV)
O=C(O[C@]12CCCCC[C@H]1CCCC2)c1ccc(/C=N\O)s1,0.103
O=C(O[C@]12CCCCC[C@@H]1CCCC2)c1ccc(/C=N\O)s1,0.089
O=C(O[C@]12CCCCC[C@H]1CCCC2)c1ccc(/C=N/O)s1,0.083
O=C(O[C@]12CCCCC[C@@H]1CCCC2)c1ccc(/C=N/O)s1,0.000

C11H15NO2 (±0.01 eV)

isomer,ΔH relative to the lowest isomer listed (eV)
C=CC[C@H]1C(=O)NC(=O)[C@H]1C1CCC1,0.111
C=CC[C@H]1C(=O)NC(=O)[C@@H]1C1CCC1,0.000

C9H8O3 (±0.02 eV)

isomer,ΔH relative to the lowest isomer listed (eV)
C#CCCC(=O)OC(=O)CC#C,3.346
CC#Cc1ccc(OC(C)=O)o1,2.189
Cc1cc(C)c(C#CC(=O)O)o1,1.720
CC(=O)C(=C=O)Cc1ccco1,1.481
COc1ccc2cc(O)oc2c1,0.925
O=CCC(=O)c1cccc(O)c1,0.513
O=Cc1cccc(C(=O)CO)c1,0.492
O=C(O)c1cccc(/C=C\O)c1,0.000

C13H22N6O3 (±0.014 eV)

isomer,ΔH relative to the lowest isomer listed (eV)
C=Cc1nnnn1[C@](CO)(/N=N/[C@@H]1CCCCCOC1)OC,0.114
C=Cc1nnnn1[C@](CO)(/N=N/[C@H]1CCCCCOC1)OC,0.000